# Geometry, computed (gas phase, Å, at the energy minimum)

32
C14H15F3
C 0.4856 -0.8749 -0.9677
H 0.8508 3.5771 2.5816
H -2.3065 0.2840 1.8818
F 2.2019 -3.4317 -3.7524
C 0.9132 -3.0825 -1.8160
H 1.5429 1.0312 1.7801
H -1.9124 0.2918 0.1462
C -0.5795 1.5835 1.3627
H -1.7258 4.5074 -0.0073
H -2.3696 2.8762 -0.2086
C -0.2397 -0.4962 1.4131
H -1.5774 3.2641 2.1198
C 0.8491 -1.7054 -2.0156
C 0.4231 3.8442 1.6159
H 1.1725 3.6467 0.8479
H 0.2164 4.9138 1.6173
C 1.2647 -3.9755 -2.9657
H -0.7596 3.2700 -0.8161
C 0.6122 -3.6223 -0.5736
F 0.2016 -4.2181 -3.7494
C -1.5044 0.3999 1.1515
C -0.8441 3.0492 1.3343
H 0.4480 0.1964 -1.1181
C 0.2457 -2.7795 0.4707
H -0.3222 -1.0722 2.3360
C 0.1750 -1.4005 0.2897
H 1.0924 -1.2895 -2.9830
H 0.6688 -4.6898 -0.4199
H 0.0146 -3.2003 1.4404
F 1.7252 -5.1638 -2.5615
C -1.4658 3.4494 -0.0039
C 0.5035 0.8176 1.5700

Structure: CC(C)C1=C[C@H](c2ccc(C(F)(F)F)cc2)C1

31
C13H17N
C 1.4330 0.8579 -0.3040
H -1.1986 0.7624 0.2983
H -0.3043 -1.4488 -3.2439
H 3.4561 -0.1009 2.0493
C 2.7940 1.9318 2.1820
N -4.6737 -0.4258 -2.4119
H -4.9504 -1.1964 -2.9975
C -2.3721 -1.0313 -2.9004
C -2.8736 0.2108 -0.9108
C -3.3172 -0.4364 -2.0656
C 2.5047 0.4432 2.0484
H 3.4014 2.2923 1.3525
C -1.0209 -0.9804 -2.5809
H 1.8618 2.4985 2.1900
C 0.8884 -0.3320 -1.0708
C 1.8209 0.1373 0.7605
H 2.0693 -1.9397 0.0041
H -3.5934 0.6884 -0.2580
C -0.5684 -0.3418 -1.4283
H 3.3242 2.1405 3.1107
H 1.4814 -0.5914 -1.9499
H 1.4692 -1.1333 3.1338
H -2.6963 -1.5283 -3.8060
H 0.7254 0.4604 3.2794
H 0.4673 -1.6169 0.7129
H -5.2929 -0.3353 -1.6234
H 2.2078 0.0931 4.1670
C -1.5219 0.2540 -0.6016
C 1.3144 -1.1734 0.1890
H 1.4859 1.9095 -0.5529
C 1.6785 -0.0683 3.2281

Structure: CC(C)C1=C[C@H](c2ccc(N)cc2)C1

26
C11H14O
C -2.8442 0.7502 -0.2567
H 1.4547 0.2118 2.1654
H -2.3884 -2.6797 0.0483
H -3.8630 -1.7470 0.3193
C 0.1936 -1.2633 -0.0663
H -2.4511 -1.4823 1.3433
C 2.1935 0.5497 1.4607
C 3.3340 1.3807 1.7132
H 4.8442 2.0515 0.2117
H 0.1185 0.2247 -2.5277
H 0.1516 1.3723 -1.1647
C 2.2150 0.2598 0.1342
C -2.2789 -0.6206 -0.6283
O 3.2933 0.8539 -0.4554
C 3.9582 1.5296 0.5216
H -2.5240 1.0301 0.7477
C 0.1588 0.3184 -1.4419
H 0.2125 -2.0775 0.6449
C -0.7906 -0.5739 -0.6654
H 1.8930 -1.0865 -1.4647
H 3.6446 1.8039 2.6517
H -2.5027 1.5208 -0.9472
H -2.6232 -0.8593 -1.6409
C -2.7747 -1.6992 0.3243
H -3.9335 0.7346 -0.2758
C 1.3089 -0.5027 -0.7513

Structure: CC(C)C1=C[C@H](c2ccco2)C1

23
C8H14O
C 0.3331 -1.2014 -1.2108
H -0.5233 1.0565 2.8947
H -0.9236 3.3279 0.8409
H -1.3566 0.1002 -1.8478
C -1.2074 2.3186 0.5426
H 0.6467 2.3377 2.5808
H 1.9579 -1.8175 -2.4389
H 0.5567 -2.0274 0.8361
C -0.0747 1.3330 0.8000
C -0.6655 -0.3087 -1.1220
H 1.1391 0.6468 2.4683
O 0.8080 -3.4161 -2.0493
C 0.6917 -1.1132 0.2595
C 0.8943 -2.0198 -2.3166
H 0.7903 1.6312 0.1973
C 0.3250 1.3437 2.2700
H -0.1119 -3.6185 -1.8674
H 1.6794 -0.6995 0.4696
H -2.0926 2.0377 1.1171
H -1.4840 2.3440 -0.5113
H -1.3049 -0.4196 0.9785
C -0.4698 -0.0688 0.3635
H 0.3921 -1.7667 -3.2548

Structure: CC(C)[C@H]1C=C(CO)C1

19
C7H11Cl
C 1.0864 1.1259 -1.0938
H -0.0446 -2.2157 -1.1902
H -1.4123 0.3320 -0.2089
C 0.6911 0.1609 0.0149
H -0.5662 -0.8731 -2.2103
H 1.4450 -0.6078 0.2088
C -0.6859 -0.4771 -0.0769
Cl 1.5978 3.8004 -0.4233
H 1.2343 1.0205 -2.1572
C 0.8150 1.3771 0.9955
C -1.0111 -1.2280 1.2083
H -2.0082 -1.6655 1.1641
C -0.7707 -1.4054 -1.2817
C 1.1842 2.1485 -0.2401
H 1.5951 1.2979 1.7507
H -1.7611 -1.8528 -1.3617
H -0.9679 -0.5723 2.0778
H -0.1241 1.6735 1.4616
H -0.2968 -2.0390 1.3625

Structure: CC(C)[C@H]1C=C(Cl)C1